Bond lengths and angles (calculated, gas phase, atoms numbered as in the SMILES, hydrogens last)

O=[N+]([O-])/C(=C/[C@H]1CCCO1)c1nnc[nH]1:

| bond | length (Å) |
| --- | --- |
| O1=N2 | 1.231 |
| N2-O3 | 1.215 |
| N2-C4 | 1.473 |
| C4=C5 | 1.339 |
| C5-C6 | 1.488 |
| C6-C7 | 1.531 |
| C7-C8 | 1.524 |
| C8-C9 | 1.520 |
| C9-O10 | 1.432 |
| C4-C11 | 1.459 |
| C11:N12 | 1.317 |
| N12:N13 | 1.375 |
| N13:C14 | 1.308 |
| C14:N15 | 1.355 |
| O10-C6 | 1.428 |
| N15:C11 | 1.360 |

| angle | value (degrees) |
| --- | --- |
| O1-N2-O3 | 124.0 |
| O1-N2-C4 | 117.2 |
| O3-N2-C4 | 118.8 |
| N2-C4-C5 | 116.6 |
| N2-C4-C11 | 117.8 |
| C5-C4-C11 | 125.6 |
| C4-C5-C6 | 126.5 |
| C5-C6-C7 | 113.1 |
| C5-C6-O10 | 108.0 |
| C7-C6-O10 | 106.1 |
| C6-C7-C8 | 101.0 |
| C7-C8-C9 | 101.4 |
| C8-C9-O10 | 105.8 |
| C9-O10-C6 | 109.7 |

O=[N+]([O-])/C(=C\[C@H]1CCCO1)c1nnc[nH]1:

| bond | length (Å) |
| --- | --- |
| O1=N2 | 1.219 |
| N2-O3 | 1.230 |
| N2-C4 | 1.459 |
| C4=C5 | 1.339 |
| C5-C6 | 1.491 |
| C6-C7 | 1.534 |
| C7-C8 | 1.524 |
| C8-C9 | 1.518 |
| C9-O10 | 1.431 |
| C4-C11 | 1.464 |
| C11:N12 | 1.314 |
| N12:N13 | 1.375 |
| N13:C14 | 1.307 |
| C14:N15 | 1.358 |
| O10-C6 | 1.428 |
| N15:C11 | 1.359 |

| angle | value (degrees) |
| --- | --- |
| O1-N2-O3 | 124.1 |
| O1-N2-C4 | 118.2 |
| O3-N2-C4 | 117.7 |
| N2-C4-C5 | 120.6 |
| N2-C4-C11 | 117.6 |
| C5-C4-C11 | 121.8 |
| C4-C5-C6 | 130.0 |
| C5-C6-C7 | 112.9 |
| C5-C6-O10 | 107.8 |
| C7-C6-O10 | 106.2 |
| C6-C7-C8 | 101.3 |
| C7-C8-C9 | 101.2 |
| C8-C9-O10 | 105.5 |
| C9-O10-C6 | 109.8 |

O=C(OCc1ccc(Cl)cc1)OC[N+](=O)[O-]:

| bond | length (Å) |
| --- | --- |
| O1=C2 | 1.199 |
| C2-O3 | 1.319 |
| O3-C4 | 1.451 |
| C4-C5 | 1.498 |
| C5:C6 | 1.394 |
| C6:C7 | 1.388 |
| C7:C8 | 1.389 |
| C8-Cl9 | 1.730 |
| C8:C10 | 1.388 |
| C10:C11 | 1.390 |
| C2-O12 | 1.355 |
| O12-C13 | 1.385 |
| C13-N14 | 1.512 |
| N14=O15 | 1.219 |
| N14-O16 | 1.213 |
| C11:C5 | 1.393 |

| angle | value (degrees) |
| --- | --- |
| O1-C2-O3 | 127.9 |
| O1-C2-O12 | 124.6 |
| O3-C2-O12 | 107.5 |
| C2-O3-C4 | 114.6 |
| O3-C4-C5 | 111.4 |
| C4-C5-C6 | 119.9 |
| C4-C5-C11 | 120.8 |
| C6-C5-C11 | 119.2 |
| C5-C6-C7 | 120.8 |
| C6-C7-C8 | 118.9 |
| C7-C8-Cl9 | 119.4 |
| C7-C8-C10 | 121.3 |
| Cl9-C8-C10 | 119.4 |
| C8-C10-C11 | 119.1 |

N#Cc1nc([C@H](N)C(F)(F)F)no1:

| bond | length (Å) |
| --- | --- |
| N1#C2 | 1.156 |
| C2-C3 | 1.427 |
| C3:N4 | 1.292 |
| N4:C5 | 1.375 |
| C5-C6 | 1.494 |
| C6-N7 | 1.443 |
| C6-C8 | 1.530 |
| C8-F9 | 1.333 |
| C8-F10 | 1.333 |
| C8-F11 | 1.337 |
| C5:N12 | 1.303 |
| N12:O13 | 1.392 |
| O13:C3 | 1.335 |

| angle | value (degrees) |
| --- | --- |
| N1-C2-C3 | 179.7 |
| C2-C3-N4 | 127.5 |
| C2-C3-O13 | 117.7 |
| N4-C3-O13 | 114.8 |
| C3-N4-C5 | 101.1 |
| N4-C5-C6 | 122.7 |
| N4-C5-N12 | 114.8 |
| C6-C5-N12 | 122.5 |
| C5-C6-N7 | 109.1 |
| C5-C6-C8 | 110.1 |
| N7-C6-C8 | 113.7 |
| C6-C8-F9 | 112.0 |
| C6-C8-F10 | 111.5 |
| C6-C8-F11 | 109.8 |

C=C[C@H](O/C=C\[N+](=O)[O-])C(C)(C)C:

| bond | length (Å) |
| --- | --- |
| C1=C2 | 1.332 |
| C2-C3 | 1.495 |
| C3-O4 | 1.449 |
| O4-C5 | 1.325 |
| C5=C6 | 1.341 |
| C6-N7 | 1.435 |
| N7=O8 | 1.225 |
| N7-O9 | 1.229 |
| C3-C10 | 1.534 |
| C10-C11 | 1.528 |
| C10-C12 | 1.527 |
| C10-C13 | 1.528 |

| angle | value (degrees) |
| --- | --- |
| C1-C2-C3 | 123.1 |
| C2-C3-O4 | 109.1 |
| C2-C3-C10 | 115.5 |
| O4-C3-C10 | 106.1 |
| C3-O4-C5 | 115.5 |
| O4-C5-C6 | 125.8 |
| C5-C6-N7 | 124.8 |
| C6-N7-O8 | 119.3 |
| C6-N7-O9 | 115.9 |
| O8-N7-O9 | 124.8 |
| C3-C10-C11 | 111.0 |
| C3-C10-C12 | 108.4 |
| C3-C10-C13 | 108.4 |
| C11-C10-C12 | 110.1 |

NN[C@H]1CCCC[C@H]2OCC[C@@H](COc3nnco3)[C@H]21:

| bond | length (Å) |
| --- | --- |
| N1-N2 | 1.425 |
| N2-C3 | 1.461 |
| C3-C4 | 1.541 |
| C4-C5 | 1.528 |
| C5-C6 | 1.534 |
| C6-C7 | 1.526 |
| C7-C8 | 1.523 |
| C8-O9 | 1.423 |
| O9-C10 | 1.418 |
| C10-C11 | 1.516 |
| C11-C12 | 1.530 |
| C12-C13 | 1.513 |
| C13-O14 | 1.451 |
| O14-C15 | 1.311 |
| C15:N16 | 1.291 |
| N16:N17 | 1.409 |
| N17:C18 | 1.281 |
| C18:O19 | 1.363 |
| C12-C20 | 1.545 |
| C20-C3 | 1.538 |
| C20-C8 | 1.533 |
| O19:C15 | 1.348 |

| angle | value (degrees) |
| --- | --- |
| N1-N2-C3 | 114.7 |
| N2-C3-C4 | 115.4 |
| N2-C3-C20 | 111.6 |
| C4-C3-C20 | 112.2 |
| C3-C4-C5 | 117.0 |
| C4-C5-C6 | 116.3 |
| C5-C6-C7 | 115.3 |
| C6-C7-C8 | 114.4 |
| C7-C8-O9 | 106.9 |
| C7-C8-C20 | 117.4 |
| O9-C8-C20 | 111.4 |
| C8-O9-C10 | 111.3 |
| O9-C10-C11 | 111.2 |
| C10-C11-C12 | 110.3 |